**Geometry of C=CC/C=C\OCc1ccc(Cl)cc1, C12H13ClO (computed, isolated molecules, Å, at the energy minimum)**

Rotational constants (GHz): 0.968, 0.332, 0.261

27
C12H13ClO
C 1.200 -0.168 2.737
C 0.495 0.901 3.103
C -0.921 1.200 2.687
C -1.604 0.071 1.984
C -1.920 0.070 0.691
O -1.695 1.154 -0.111
C -1.545 0.824 -1.481
C -0.273 0.064 -1.763
C 0.849 0.235 -0.955
C 2.028 -0.448 -1.228
C 2.080 -1.300 -2.323
Cl 3.546 -2.155 -2.669
C 0.974 -1.487 -3.140
C -0.201 -0.805 -2.848
H 0.778 -0.928 2.092
H 2.218 -0.304 3.073
H 0.959 1.642 3.745
H -0.923 2.084 2.047
H -1.490 1.472 3.580
H -1.855 -0.816 2.550
H -2.400 -0.775 0.209
H -1.546 1.778 -2.007
H -2.408 0.246 -1.826
H 0.797 0.889 -0.096
H 2.896 -0.324 -0.598
H 1.033 -2.162 -3.980
H -1.072 -0.959 -3.473